Calculated electron affinities of radicals (isolated molecules, 298.15 K, from a machine-learned potential, ±0.5 kcal/mol)

radical,anion,electron affinity (kcal/mol)
C1C[N]CCCOC1,C1C[N-]CCCOC1,17.7